Enthalpies of isomers, computed (gas phase, 298.15 K)

**C6H11NOS (±0.8 kJ/mol)**

isomer,relative enthalpy (kJ/mol)
C1CN[C@@H]2OCS[C@@H]2C1,0.0
C1CN[C@@H]2OCS[C@H]2C1,19.8

**C9H17N (±0.8 kJ/mol)**

isomer,relative enthalpy (kJ/mol)
NC[C@@H]1CC[C@H]2CCC[C@H]21,0.0
NC[C@@H]1CC[C@@H]2CCC[C@@H]21,5.4
NC[C@@H]1CC[C@@H]2CCC[C@H]21,36.0
NC[C@@H]1CC[C@H]2CCC[C@@H]21,41.5

**C5H8O4 (±1.7 kJ/mol)**

isomer,relative enthalpy (kJ/mol)
C[C@@H](CC(=O)O)C(=O)O,0.0
CC(=O)O[C@@H](C)C(=O)O,36.5
O=C[C@@H](CO)CC(=O)O,111.0

**C8H14OS (±0.8 kJ/mol)**

isomer,relative enthalpy (kJ/mol)
C[S@@](=O)[C@@H]1C=C1C(C)(C)C,0.0
C[S@@](=O)[C@H]1C=C1C(C)(C)C,1.8

**C7H11NO2S (±0.9 kJ/mol)**

isomer,relative enthalpy (kJ/mol)
C=C[C@@H](CC(=O)O)S/C=C\N,0.0
C=C[C@@H](CC(=O)O)S/C=C/N,17.3

**C7H10O5S (±1 kJ/mol)**

isomer,relative enthalpy (kJ/mol)
COC(=O)/C(O)=C/C(=O)C[S@@](C)=O,0.0
COC(=O)/C(O)=C\C(=O)C[S@@](C)=O,34.1

**C10H20N4O2 (±1.1 kJ/mol)**

isomer,relative enthalpy (kJ/mol)
CC[C@@H]1C[C@]2([N+](=O)[O-])CNCCCN[C@@H]2N1,0.0
CC[C@@H]1C[C@@]2([N+](=O)[O-])CNCCCN[C@H]2N1,5.1
CC[C@@H]1C[C@]2([N+](=O)[O-])CNCCCN[C@H]2N1,13.4
CC[C@@H]1C[C@@]2([N+](=O)[O-])CNCCCN[C@@H]2N1,14.7

**C17H30N2O3S (±1.4 kJ/mol)**

isomer,relative enthalpy (kJ/mol)
CCO[C@@H]1CCC[C@@]2(C(=O)OC3CCC3)CCCS[C@H]2N1CN,0.0
CCO[C@@H]1CCC[C@]2(C(=O)OC3CCC3)CCCS[C@@H]2N1CN,1.8
CCO[C@@H]1CCC[C@]2(C(=O)OC3CCC3)CCCS[C@H]2N1CN,4.2
CCO[C@@H]1CCC[C@@]2(C(=O)OC3CCC3)CCCS[C@@H]2N1CN,5.0